# Computed effects of one substituent (gas phase, 298.15 K, machine-learned potential, ±0.02 eV)

## Bond dissociation enthalpy

substituent: molecule; product; bond dissociation enthalpy (eV)
formyl: CC#CCC(C=O)C(=O)O; [CH2]C#CC + O=C[CH]C(=O)O; 2.955
methylthio: CC#CCC(SC)C(=O)O; [CH2]C#CC + CS[CH]C(=O)O; 2.748
4-(trifluoromethyl)phenyl: CC#CCC(C(=O)O)c1ccc(C(F)(F)F)cc1; [CH2]C#CC + O=C(O)[CH]c1ccc(C(F)(F)F)cc1; 2.718
2-thienyl: CC#CCC(C(=O)O)c1cccs1; [CH2]C#CC + O=C(O)[CH]c1cccs1; 2.453
H: CC#CCCC(=O)O; [CH2]C#CC + [CH2]C(=O)O; 3.239
dimethylamino: CC#CCC(C(=O)O)N(C)C; [CH2]C#CC + CN(C)[CH]C(=O)O; 2.579

## Deprotonation enthalpy

substituent: molecule; product; deprotonation enthalpy (eV)
nitro: O=[N+]([O-])CNS(=O)(=O)c1cccc(C(F)(F)F)c1; O=[N+]([O-])C[N-]S(=O)(=O)c1cccc(C(F)(F)F)c1; 14.014
fluoro: O=S(=O)(NCF)c1cccc(C(F)(F)F)c1; O=S(=O)([N-]CF)c1cccc(C(F)(F)F)c1; 14.308
dimethylamino: CN(C)CNS(=O)(=O)c1cccc(C(F)(F)F)c1; CN(C)C[N-]S(=O)(=O)c1cccc(C(F)(F)F)c1; 14.573
ethyl: CCCNS(=O)(=O)c1cccc(C(F)(F)F)c1; CCC[N-]S(=O)(=O)c1cccc(C(F)(F)F)c1; 14.608
formyl: O=CCNS(=O)(=O)c1cccc(C(F)(F)F)c1; O=CC[N-]S(=O)(=O)c1cccc(C(F)(F)F)c1; 14.338
hydroxy: O=S(=O)(NCO)c1cccc(C(F)(F)F)c1; O=S(=O)([N-]CO)c1cccc(C(F)(F)F)c1; 14.411
isopropyl: CC(C)CNS(=O)(=O)c1cccc(C(F)(F)F)c1; CC(C)C[N-]S(=O)(=O)c1cccc(C(F)(F)F)c1; 14.591
mercapto: O=S(=O)(NCS)c1cccc(C(F)(F)F)c1; O=S(=O)([N-]CS)c1cccc(C(F)(F)F)c1; 14.405
carboxy: O=C(O)CNS(=O)(=O)c1cccc(C(F)(F)F)c1; O=C(O)C[N-]S(=O)(=O)c1cccc(C(F)(F)F)c1; 14.081
cyano: N#CCNS(=O)(=O)c1cccc(C(F)(F)F)c1; N#CC[N-]S(=O)(=O)c1cccc(C(F)(F)F)c1; 14.108
chloro: O=S(=O)(NCCl)c1cccc(C(F)(F)F)c1; O=S(=O)([N-]CCl)c1cccc(C(F)(F)F)c1; 14.117
ethynyl: C#CCNS(=O)(=O)c1cccc(C(F)(F)F)c1; C#CC[N-]S(=O)(=O)c1cccc(C(F)(F)F)c1; 14.474
cyclopropyl: O=S(=O)(NCC1CC1)c1cccc(C(F)(F)F)c1; O=S(=O)([N-]CC1CC1)c1cccc(C(F)(F)F)c1; 14.594
methyl: CCNS(=O)(=O)c1cccc(C(F)(F)F)c1; CC[N-]S(=O)(=O)c1cccc(C(F)(F)F)c1; 14.637
aminomethyl: NCCNS(=O)(=O)c1cccc(C(F)(F)F)c1; NCC[N-]S(=O)(=O)c1cccc(C(F)(F)F)c1; 14.547
H: CNS(=O)(=O)c1cccc(C(F)(F)F)c1; C[N-]S(=O)(=O)c1cccc(C(F)(F)F)c1; 14.661
methoxy: COCNS(=O)(=O)c1cccc(C(F)(F)F)c1; COC[N-]S(=O)(=O)c1cccc(C(F)(F)F)c1; 14.554
amino: NCNS(=O)(=O)c1cccc(C(F)(F)F)c1; NC[N-]S(=O)(=O)c1cccc(C(F)(F)F)c1; 14.512
hydroxymethyl: O=S(=O)(NCCO)c1cccc(C(F)(F)F)c1; O=S(=O)([N-]CCO)c1cccc(C(F)(F)F)c1; 14.342
carbamoyl: NC(=O)CNS(=O)(=O)c1cccc(C(F)(F)F)c1; NC(=O)C[N-]S(=O)(=O)c1cccc(C(F)(F)F)c1; 14.224
acetyl: CC(=O)CNS(=O)(=O)c1cccc(C(F)(F)F)c1; CC(=O)C[N-]S(=O)(=O)c1cccc(C(F)(F)F)c1; 14.406
methylthio: CSCNS(=O)(=O)c1cccc(C(F)(F)F)c1; CSC[N-]S(=O)(=O)c1cccc(C(F)(F)F)c1; 14.401
vinyl: C=CCNS(=O)(=O)c1cccc(C(F)(F)F)c1; C=CC[N-]S(=O)(=O)c1cccc(C(F)(F)F)c1; 14.544

## Proton affinity

substituent: molecule; product; proton affinity (eV)
nitro: O=[N+]([O-])c1cc(CO)no1; O=[N+]([O-])c1cc(CO)[nH+]o1; 8.495
methylthio: CSc1cc(CO)no1; CSc1cc(CO)[nH+]o1; 9.381
methoxycarbonyl: COC(=O)c1cc(CO)no1; COC(=O)c1cc(CO)[nH+]o1; 9.059
fluoro: OCc1cc(F)on1; OCc1cc(F)o[nH+]1; 8.887
benzyl: OCc1cc(Cc2ccccc2)on1; OCc1cc(Cc2ccccc2)o[nH+]1; 9.450
isopropyl: CC(C)c1cc(CO)no1; CC(C)c1cc(CO)[nH+]o1; 9.406
chloro: OCc1cc(Cl)on1; OCc1cc(Cl)o[nH+]1; 8.984
acetamido: CC(=O)Nc1cc(CO)no1; CC(=O)Nc1cc(CO)[nH+]o1; 9.434
carboxy: O=C(O)c1cc(CO)no1; O=C(O)c1cc(CO)[nH+]o1; 8.944
cyano: N#Cc1cc(CO)no1; N#Cc1cc(CO)[nH+]o1; 8.577
hydroxy: OCc1cc(O)on1; OCc1cc(O)o[nH+]1; 9.227
ethyl: CCc1cc(CO)no1; CCc1cc(CO)[nH+]o1; 9.384
cyclopropyl: OCc1cc(C2CC2)on1; OCc1cc(C2CC2)o[nH+]1; 9.455
carbamoyl: NC(=O)c1cc(CO)no1; NC(=O)c1cc(CO)[nH+]o1; 8.976
methoxy: COc1cc(CO)no1; COc1cc(CO)[nH+]o1; 9.407
vinyl: C=Cc1cc(CO)no1; C=Cc1cc(CO)[nH+]o1; 9.312
formyl: O=Cc1cc(CO)no1; O=Cc1cc(CO)[nH+]o1; 8.891
acetoxy: CC(=O)Oc1cc(CO)no1; CC(=O)Oc1cc(CO)[nH+]o1; 9.325
amino: Nc1cc(CO)no1; Nc1cc(CO)[nH+]o1; 9.567
aminomethyl: NCc1cc(CO)no1; NCc1cc(CO)[nH+]o1; 9.408
methyl: Cc1cc(CO)no1; Cc1cc(CO)[nH+]o1; 9.341
methylsulfonyl: CS(=O)(=O)c1cc(CO)no1; CS(=O)(=O)c1cc(CO)[nH+]o1; 8.805
dimethylamino: CN(C)c1cc(CO)no1; CN(C)c1cc(CO)[nH+]o1; 9.792
hydroxymethyl: OCc1cc(CO)on1; OCc1cc(CO)o[nH+]1; 9.318
acetyl: CC(=O)c1cc(CO)no1; CC(=O)c1cc(CO)[nH+]o1; 8.994
phenyl: OCc1cc(-c2ccccc2)on1; OCc1cc(-c2ccccc2)o[nH+]1; 9.443
ethynyl: C#Cc1cc(CO)no1; C#Cc1cc(CO)[nH+]o1; 9.127
bromo: OCc1cc(Br)on1; OCc1cc(Br)o[nH+]1; 9.020
mercapto: OCc1cc(S)on1; OCc1cc(S)o[nH+]1; 9.207
trifluoromethyl: OCc1cc(C(F)(F)F)on1; OCc1cc(C(F)(F)F)o[nH+]1; 8.724
tert-butyl: CC(C)(C)c1cc(CO)no1; CC(C)(C)c1cc(CO)[nH+]o1; 9.493